# Conformers, calculated (isolated molecules, atoms numbered as in the SMILES, hydrogens last, ±0.1 kcal/mol)

## CN(Cc1ccccc1)C(=O)CS

conformer: shape | relative energy (kcal/mol)
- 1: C1-N2-C3-C4 -69°; N2-C3-C4-C5 -72°; C1-N2-C10-O11 167°; N2-C10-C12-S13 81°; C10-C12-S13-H26 58° | 0.00
- 2: C1-N2-C3-C4 -88°; N2-C3-C4-C5 172°; C1-N2-C10-O11 -3°; N2-C10-C12-S13 84°; C10-C12-S13-H26 53° | 0.10
- 3: C1-N2-C3-C4 -67°; N2-C3-C4-C5 -64°; C1-N2-C10-O11 170°; N2-C10-C12-S13 89°; C10-C12-S13-H26 57° | 0.24
- 4: C1-N2-C3-C4 -76°; N2-C3-C4-C5 -73°; C1-N2-C10-O11 175°; N2-C10-C12-S13 -75°; C10-C12-S13-H26 -56° | 0.35

## C1CC[C@H]2C[C@H]3NCN[C@@H]3N[C@H]2OC1

- 1: C3 on C4 equatorial; N7 on C6 equatorial; N9 on C10 equatorial; O13 on C12 axial | 0.00
- 2: C3 on C4 equatorial; N7 on C6 equatorial; N9 on C10 equatorial; O13 on C12 axial | 2.60
- 3: C3 on C4 equatorial; N7 on C6 equatorial; N9 on C10 equatorial; O13 on C12 axial | 2.94
- 4: C3 on C4 equatorial; N7 on C6 equatorial; N9 on C10 equatorial; O13 on C12 axial | 4.40
- 5: C3 on C4 equatorial; N7 on C6 equatorial; N9 on C10 equatorial; O13 on C12 axial | 7.95

## C[C@]1(CN)S[C@@H](C(=O)O)[C@]2(CCN)[C@H](CCO)[C@@](Br)(C(N)=O)O[C@@H]21

- 1: C1-C2-C3-N4 -131°; C2-C3-N4-H30 -171°; S5-C6-C7-O8 -142°; C6-C7-O9-H33 6°; C6-C10-C11-C12 -177°; hydrogen bond O9-H···N4 1.78 Å; hydrogen bond N13-H···O17 2.29 Å; hydrogen bond O17-H···O8 2.00 Å | 0.00
- 2: C1-C2-C3-N4 -66°; C2-C3-N4-H30 -66°; S5-C6-C7-O8 -84°; C6-C7-O9-H33 -173°; C6-C10-C11-C12 -69°; hydrogen bond O17-H···O22 1.95 Å | 0.18
- 3: C1-C2-C3-N4 56°; C2-C3-N4-H30 -60°; S5-C6-C7-O8 116°; C6-C7-O9-H33 179°; C6-C10-C11-C12 162°; hydrogen bond O17-H···O22 1.85 Å | 0.97
- 4: C1-C2-C3-N4 62°; C2-C3-N4-H30 -75°; S5-C6-C7-O8 -148°; C6-C7-O9-H33 179°; C6-C10-C11-C12 165° | 3.85
- 5: C1-C2-C3-N4 -63°; C2-C3-N4-H30 87°; S5-C6-C7-O8 69°; C6-C7-O9-H33 178°; C6-C10-C11-C12 -93° | 4.87

## [SiH3][C@H]1CC[C@H](Cl)C1

conformer: shape; relative energy (kcal/mol)
- 1: differs in other angles; 0.00
- 2: differs in other angles; 1.26

18
[SiH3][C@H]1CC[C@H](Cl)C1 conformer 1, 0.00 kcal/mol
Si -1.052 -0.011 2.124
C 0.231 -0.034 0.767
C 0.078 -1.239 -0.208
C 0.095 -0.638 -1.626
C 0.741 0.727 -1.464
Cl 2.530 0.551 -1.355
C 0.191 1.215 -0.133
H -2.393 0.062 1.503
H -0.875 1.160 3.007
H -0.977 -1.241 2.939
H 1.220 -0.083 1.227
H -0.843 -1.801 -0.044
H 0.904 -1.934 -0.071
H 0.608 -1.261 -2.354
H -0.926 -0.476 -1.979
H 0.564 1.404 -2.295
H -0.840 1.541 -0.311
H 0.745 2.057 0.274

18
[SiH3][C@H]1CC[C@H](Cl)C1 conformer 2, 1.26 kcal/mol
Si -1.939 -0.790 -1.059
C -0.545 -0.660 0.179
C 0.850 -0.832 -0.481
C 1.759 0.114 0.300
C 0.852 1.315 0.493
Cl 1.473 2.482 1.694
C -0.494 0.719 0.898
H -1.901 -2.090 -1.760
H -3.253 -0.631 -0.403
H -1.774 0.291 -2.056
H -0.675 -1.441 0.930
H 0.827 -0.524 -1.530
H 1.189 -1.865 -0.456
H 2.004 -0.306 1.277
H 2.686 0.364 -0.212
H 0.766 1.874 -0.437
H -0.512 0.589 1.979
H -1.315 1.389 0.640

## [SiH3][C@H]1CC[C@@H](Cl)C1

- 1: differs in other angles; 0.00
- 2: differs in other angles; 0.23

18
[SiH3][C@H]1CC[C@@H](Cl)C1 conformer 1, 0.00 kcal/mol
Si -1.033 -2.044 -0.328
C 0.292 -0.806 0.136
C 0.706 0.095 -1.056
C 0.985 1.458 -0.423
C -0.080 1.567 0.655
Cl -1.665 1.971 -0.102
C -0.134 0.171 1.270
H -1.408 -2.869 0.840
H -0.544 -2.936 -1.401
H -2.228 -1.324 -0.811
H 1.166 -1.366 0.473
H -0.108 0.196 -1.775
H 1.567 -0.304 -1.589
H 1.959 1.449 0.073
H 0.960 2.288 -1.125
H 0.099 2.354 1.380
H 0.584 0.131 2.091
H -1.118 -0.032 1.692

18
[SiH3][C@H]1CC[C@@H](Cl)C1 conformer 2, 0.23 kcal/mol
Si -1.843 1.146 -0.998
C -0.769 0.222 0.219
C -0.349 -1.196 -0.281
C 1.163 -1.309 -0.005
C 1.434 -0.209 1.009
Cl 3.162 0.224 1.116
C 0.557 0.936 0.534
H -3.081 0.389 -1.279
H -2.206 2.482 -0.481
H -1.088 1.308 -2.259
H -1.325 0.111 1.153
H -0.552 -1.339 -1.342
H -0.910 -1.961 0.253
H 1.467 -2.291 0.352
H 1.736 -1.088 -0.906
H 1.142 -0.519 2.012
H 1.006 1.363 -0.367
H 0.455 1.730 1.271

## CN(C)c1ccc(/N=C/c2cccnc2)cc1S(C)(=O)=O

conformer: shape | relative energy (kcal/mol)
- 1: C1-N2-C4-C5 31°; C6-C7-N8-C9 144°; N8-C9-C10-C11 -2°; C16-C17-S18-C19 -117° | 0.00
- 2: C1-N2-C4-C5 34°; C6-C7-N8-C9 -141°; N8-C9-C10-C11 2°; C16-C17-S18-C19 -118° | 0.34
- 3: C1-N2-C4-C5 -93°; C6-C7-N8-C9 45°; N8-C9-C10-C11 3°; C16-C17-S18-C19 -118° | 0.75
- 4: C1-N2-C4-C5 -34°; C6-C7-N8-C9 41°; N8-C9-C10-C11 179°; C16-C17-S18-C19 118° | 1.80